Bond lengths and angles of C=C(/C=C\N(C)C)c1ccc(C#N)cc1, computed (gas phase, atoms numbered as in the SMILES, hydrogens last):

bond,length (Å)
C1=C2,1.346
C2-C3,1.467
C3=C4,1.354
C4-N5,1.373
N5-C6,1.447
N5-C7,1.451
C2-C8,1.484
C8:C9,1.397
C9:C10,1.386
C10:C11,1.396
C11-C12,1.434
C12#N13,1.159
C11:C14,1.396
C14:C15,1.386
C15:C8,1.399
C1-H16,1.080
C1-H17,1.081
C3-H18,1.081
C4-H19,1.085
C6-H20,1.087
C6-H21,1.097
C6-H22,1.089
C7-H23,1.085
C7-H24,1.094
C7-H25,1.091
C9-H26,1.080
C10-H27,1.080
C14-H28,1.080
C15-H29,1.081

angle,value (degrees)
C1-C2-C3,120.5
C1-C2-C8,119.3
C3-C2-C8,119.8
C2-C3-C4,129.7
C3-C4-N5,129.6
C4-N5-C6,117.4
C4-N5-C7,120.9
C6-N5-C7,113.8
C2-C8-C9,120.5
C2-C8-C15,120.9
C9-C8-C15,118.6
C8-C9-C10,120.9
C9-C10-C11,119.9
C10-C11-C12,120.0